# Computed reaction energies (gas phase, 298.15 K, ±4 kJ/mol)

reaction: type | reaction enthalpy (kJ/mol) | ΔG (kJ/mol)
1-acetamidonaphthalene (CC(=O)Nc1cccc2ccccc12) + methane (C) = ethane (CC) + O=CNc1cccc2ccccc12: exchange of groups with methane | 35.8 | 35.1
1-acetoxynaphthalene (CC(=O)Oc1cccc2ccccc12) + chlorine (ClCl) = CC(=O)Oc1ccc(Cl)c2ccccc12 + hydrogen chloride (Cl): chlorination of the aromatic ring | -120.7 | -118.4
1-isopropylnaphthalene (CC(C)c1cccc2ccccc12) + chlorine (ClCl) = CC(C)c1cccc2cccc(Cl)c12 + hydrogen chloride (Cl): chlorination of the aromatic ring | -91.5 | -88.5
1-ethylnaphthalene (CCc1cccc2ccccc12) + methane (C) = ethane (CC) + 1-methylnaphthalene (Cc1cccc2ccccc12): exchange of groups with methane | 8.6 | 4.6
1-methoxymethylnaphthalene (COCc1cccc2ccccc12) + nitric acid (O[N+](=O)[O-]) = COCc1cccc2cc([N+](=O)[O-])ccc12 + water (O): nitration of the aromatic ring with nitric acid | -129.0 | -123.0
1-dimethylphosphinonaphthalene (CP(C)c1cccc2ccccc12) + nitric acid (O[N+](=O)[O-]) = CP(C)c1cccc2c([N+](=O)[O-])cccc12 + water (O): nitration of the aromatic ring with nitric acid | -111.9 | -105.8
1-methylsulfinylnaphthalene (CS(=O)c1cccc2ccccc12) + nitric acid (O[N+](=O)[O-]) = CS(=O)c1ccc([N+](=O)[O-])c2ccccc12 + water (O): nitration of the aromatic ring with nitric acid | -107.0 | -101.3
1-trimethylsilylnaphthalene (C[Si](C)(C)c1cccc2ccccc12) + chlorine (ClCl) = C[Si](C)(C)c1cccc2cccc(Cl)c12 + hydrogen chloride (Cl): chlorination of the aromatic ring | -93.5 | -88.2